Relaxed molecules: calculated positions (Å); atoms in no particular order

atom  x (Å)  y (Å)  z (Å)
H1    -0.50  -0.84  1.08
F2    -1.90  -2.96  -0.73
H3    -0.99  1.58   0.81
O4    -2.12  -0.35  -1.79
C5    1.11   1.36   0.71
O6    2.08   0.81   -0.17
H7    -1.31  -0.71  -2.17
H8    4.08   0.56   -0.41
C9    -0.27  1.09   0.16
C10   -2.03  -0.60  -0.42
C11   -0.60  -0.40  0.08
H12   1.28   2.44   0.81
H13   3.53   0.49   1.28
H14   1.23   0.91   1.70
H15   -2.70  0.09   0.10
F16   -3.85  -2.09  -0.45
C17   -2.57  -1.99  -0.10
H18   -0.36  1.53   -0.84
C19   3.40   0.99   0.32
H20   3.62   2.05   0.44
O21   0.24   -1.08  -0.84
F22   -2.49  -2.24  1.22
H23   1.11   -0.65  -0.80

SMILES: COCC[C@H](O)[C@@H](O)C(F)(F)F


atom  x (Å)  y (Å)  z (Å)
C1    -1.61  -0.13  1.12
H2    -2.66  -0.21  1.43
H3    0.69   -2.90  -1.31
C4    0.58   1.45   0.01
C5    2.07   -0.81  -1.01
H6    0.96   1.97   2.08
C7    -1.51  0.20   -0.36
H8    -2.00  1.15   -0.56
C9    -0.90  0.89   1.98
H10   -1.14  -1.10  1.31
N11   0.68   -0.94  -0.62
H12   1.10   0.25   1.71
C13   0.52   1.15   1.51
H14   2.18   -0.43  -2.04
H15   -2.04  -0.54  -0.96
C16   0.07   -2.02  -1.38
H17   -0.91  0.59   3.03
C18   -0.05  0.32   -0.80
Cl19  -1.83  2.45   1.97
H20   -0.91  -2.27  -0.99
H21   2.55   -1.79  -0.96
H22   2.61   -0.15  -0.34
H23   -0.02  0.60   -1.87
H24   0.01   2.37   -0.19
H25   1.60   1.65   -0.29
H26   -0.04  -1.76  -2.45

SMILES: CN(C)[C@@H]1CC[C@@H](Cl)CC1